**Computed reaction enthalpies from bond strengths (isolated molecules, 298.15 K, bond dissociation enthalpies in kcal/mol, machine-learned potential, ±0.6 kcal/mol)**

CN(C)c1ccc(C(F)(F)F)[nH]1 + chlorine (ClCl) → hydrogen chloride (Cl) + CN(C)c1[nH]c(C(F)(F)F)cc1Cl; broken H-C in CN(C)c1ccc(C(F)(F)F)[nH]1 120.1, Cl-Cl in chlorine (ClCl) 57.8; formed H-Cl in hydrogen chloride (Cl) 103.0, C-Cl in CN(C)c1[nH]c(C(F)(F)F)cc1Cl 100.8; ΔH 177.9 - 203.8 = -25.9 kcal/mol